## Computed tautomeric equilibria (isolated molecules, 298.15 K, ±0.4 kcal/mol)

{"tautomer_a": "NCC=C(O)NCCl", "tautomer_b": "NCCC(=O)NCCl", "delta_h_a_to_b_kcal_per_mol": -18.8, "delta_g_a_to_b_kcal_per_mol": -19.3, "b_at_equilibrium": ">99"}
{"tautomer_a": "NCCC(O)=NCCl", "tautomer_b": "NCCC(=O)NCCl", "delta_h_a_to_b_kcal_per_mol": -15.4, "delta_g_a_to_b_kcal_per_mol": -15.3, "b_at_equilibrium": ">99"}